Enthalpies of homolysis of OCC1CNCCO1, calculated (gas phase, 298.15 K, ±0.5 kcal/mol):

| bond | radicals formed | enthalpy of homolysis (kcal/mol) |
| --- | --- | --- |
| O-H | [O]CC1CNCCO1 + [H] (hydrogen atom) | 107.2 |
| C-H | OCC1CNC[CH]O1 + [H] (hydrogen atom) | 97.4 |
| C-H | OC[C]1CNCCO1 + [H] (hydrogen atom) | 96.9 |
| C-O | [OH] (hydroxyl radical) + [CH2]C1CNCCO1 | 96.1 |
| C-H | O[CH]C1CNCCO1 + [H] (hydrogen atom) | 95.1 |
| N-H | OCC1C[N]CCO1 + [H] (hydrogen atom) | 94.8 |
| C-H | OCC1CN[CH]CO1 + [H] (hydrogen atom) | 92.9 |
| C-H | OCC1[CH]NCCO1 + [H] (hydrogen atom) | 92.7 |
| C-C | [CH2]O + [CH]1CNCCO1 | 87.4 |